Calculated conformers (gas phase, atoms numbered as in the SMILES, hydrogens last, machine-learned potential, ±0.4 kJ/mol):

C=C[C@@H](O)N/C=C/C(=C)C

conformer	shape	energy above the lowest (kJ/mol)
1	C1-C2-C3-O4 -2°; C2-C3-O4-H15 175°; C2-C3-N5-C6 175°; C3-N5-C6-C7 -17°; C6-C7-C8-C9 179°	0.00
2	C1-C2-C3-O4 -148°; C2-C3-O4-H15 178°; C2-C3-N5-C6 175°; C3-N5-C6-C7 -16°; C6-C7-C8-C9 179°	1.77
3	C1-C2-C3-O4 0°; C2-C3-O4-H15 175°; C2-C3-N5-C6 169°; C3-N5-C6-C7 143°; C6-C7-C8-C9 -179°	2.49
4	C1-C2-C3-O4 -145°; C2-C3-O4-H15 179°; C2-C3-N5-C6 169°; C3-N5-C6-C7 143°; C6-C7-C8-C9 -179°	3.50
5	C1-C2-C3-O4 120°; C2-C3-O4-H15 81°; C2-C3-N5-C6 160°; C3-N5-C6-C7 19°; C6-C7-C8-C9 -180°	6.60

C=C[C@@H](O)N/C=C\C(=C)C

conformer	shape	energy above the lowest (kJ/mol)
1	C1-C2-C3-O4 -1°; C2-C3-O4-H15 175°; C2-C3-N5-C6 168°; C3-N5-C6-C7 148°; C6-C7-C8-C9 36°	0.00
2	C1-C2-C3-O4 1°; C2-C3-O4-H15 177°; C2-C3-N5-C6 167°; C3-N5-C6-C7 149°; C6-C7-C8-C9 177°	2.45
3	C1-C2-C3-O4 -144°; C2-C3-O4-H15 -180°; C2-C3-N5-C6 167°; C3-N5-C6-C7 148°; C6-C7-C8-C9 178°	3.39
4	C1-C2-C3-O4 116°; C2-C3-O4-H15 72°; C2-C3-N5-C6 168°; C3-N5-C6-C7 -153°; C6-C7-C8-C9 -35°	4.67
5	C1-C2-C3-O4 131°; C2-C3-O4-H15 171°; C2-C3-N5-C6 81°; C3-N5-C6-C7 -150°; C6-C7-C8-C9 -178°	8.08

C#C/C=C/O[C@@H](C=C)NC(C)=O

conformer	shape	energy above the lowest (kJ/mol)
1	C3-C4-O5-C6 -3°; C4-O5-C6-C7 163°; O5-C6-C7-C8 138°; O5-C6-N9-C10 121°; C6-N9-C10-C11 -180°	0.00
2	C3-C4-O5-C6 170°; C4-O5-C6-C7 169°; O5-C6-C7-C8 -1°; O5-C6-N9-C10 98°; C6-N9-C10-C11 -177°	0.85
3	C3-C4-O5-C6 167°; C4-O5-C6-C7 169°; O5-C6-C7-C8 0°; O5-C6-N9-C10 97°; C6-N9-C10-C11 -174°	0.87
4	C3-C4-O5-C6 168°; C4-O5-C6-C7 169°; O5-C6-C7-C8 145°; O5-C6-N9-C10 100°; C6-N9-C10-C11 -175°	1.41
5	C3-C4-O5-C6 -2°; C4-O5-C6-C7 165°; O5-C6-C7-C8 -128°; O5-C6-N9-C10 124°; C6-N9-C10-C11 177°	2.33

CCOC(=N)CCC(=O)O

conformer	shape	energy above the lowest (kJ/mol)
1	C1-C2-O3-C4 -180°; C2-O3-C4-N5 -1°; O3-C4-C6-C7 -86°; C4-C6-C7-C8 -74°; C6-C7-C8-O9 -15°	0.00
2	C1-C2-O3-C4 179°; C2-O3-C4-N5 0°; O3-C4-C6-C7 61°; C4-C6-C7-C8 -178°; C6-C7-C8-O9 5°	0.94
3	C1-C2-O3-C4 82°; C2-O3-C4-N5 3°; O3-C4-C6-C7 85°; C4-C6-C7-C8 73°; C6-C7-C8-O9 19°	1.25
4	C1-C2-O3-C4 -178°; C2-O3-C4-N5 -3°; O3-C4-C6-C7 -32°; C4-C6-C7-C8 -61°; C6-C7-C8-O9 -11°	1.34

N#Cc1ncnc([C@@H](NC(=O)CCO)Sc2c[nH]nn2)n1

conformer	shape	energy above the lowest (kJ/mol)
1	N6-C7-C8-N9 147°; C7-C8-N9-C10 -154°; C8-N9-C10-O11 13°; N9-C10-C12-C13 173°; C10-C12-C13-O14 63°; hydrogen bond O14-H···O11 2.11 Å	0.00
2	N6-C7-C8-N9 147°; C7-C8-N9-C10 -153°; C8-N9-C10-O11 15°; N9-C10-C12-C13 -167°; C10-C12-C13-O14 -64°; hydrogen bond O14-H···O11 2.10 Å	0.38
3	N6-C7-C8-N9 -32°; C7-C8-N9-C10 -59°; C8-N9-C10-O11 -7°; N9-C10-C12-C13 -165°; C10-C12-C13-O14 -65°; hydrogen bond N9-H···N20 2.14 Å; hydrogen bond O14-H···O11 2.07 Å	1.65
4	N6-C7-C8-N9 -30°; C7-C8-N9-C10 -59°; C8-N9-C10-O11 -8°; N9-C10-C12-C13 -169°; C10-C12-C13-O14 -64°; hydrogen bond N9-H···N20 2.13 Å; hydrogen bond O14-H···O11 2.09 Å	1.68
5	N6-C7-C8-N9 61°; C7-C8-N9-C10 41°; C8-N9-C10-O11 -12°; N9-C10-C12-C13 -37°; C10-C12-C13-O14 68°; hydrogen bond N9-H···O14 1.97 Å	12.51

N#Cc1ccc(COC(=O)CCl)cc1

conformer	shape	energy above the lowest (kJ/mol)
1	C5-C6-C7-O8 84°; C6-C7-O8-C9 85°; C7-O8-C9-O10 3°; O8-C9-C11-Cl12 -171°	0.00
2	C5-C6-C7-O8 77°; C6-C7-O8-C9 80°; C7-O8-C9-O10 5°; O8-C9-C11-Cl12 72°	0.24
3	C5-C6-C7-O8 81°; C6-C7-O8-C9 85°; C7-O8-C9-O10 -1°; O8-C9-C11-Cl12 -59°	0.88
4	C5-C6-C7-O8 150°; C6-C7-O8-C9 171°; C7-O8-C9-O10 4°; O8-C9-C11-Cl12 60°	2.58
5	C5-C6-C7-O8 -89°; C6-C7-O8-C9 -180°; C7-O8-C9-O10 0°; O8-C9-C11-Cl12 179°	3.98